# Computed geometry (isolated molecules, Å, at the energy minimum)

## CN(C)c1c(S)cccc1[N+](=O)[O-], C8H10N2O2S

23
C8H10N2O2S
S 2.55 -0.74 1.48
C 0.49 1.19 -2.09
H -1.00 -0.77 2.99
C 1.71 0.03 0.14
H 0.15 0.50 2.55
H -1.56 0.65 2.07
C 1.87 1.27 -1.93
H -1.62 -2.44 1.26
C 0.30 -0.04 0.03
N -1.71 0.67 -1.24
H 3.54 0.72 -0.71
H 2.47 1.76 -2.68
H 1.49 -1.48 1.83
H -0.01 1.62 -2.94
C -0.73 -0.05 2.22
O -2.19 0.36 -2.32
N -0.42 -0.78 0.99
C -1.50 -1.64 0.54
C 2.47 0.69 -0.82
O -2.34 1.09 -0.29
C -0.25 0.58 -1.09
H -1.24 -2.08 -0.42
H -2.46 -1.12 0.44

Rotational constants (GHz): 1.033, 0.655, 0.445

## NCCC(=O)[C@H](O)c1ccncc1, C9H12N2O2

25
C9H12N2O2
H 1.25 -1.52 -2.63
C -0.56 1.45 1.66
H 1.94 -0.79 0.99
O -2.00 -1.75 0.83
H -0.39 3.55 2.08
H 2.64 -2.32 -0.88
H -0.42 -1.14 1.99
C -2.08 0.95 -0.10
N -1.71 3.24 0.55
C -0.86 -0.97 0.99
H -2.60 0.24 -0.73
C -2.31 2.31 -0.22
C 1.53 -0.70 -0.02
H 1.37 0.37 -0.19
H 0.14 1.16 2.44
H 2.76 -1.10 -3.07
C -0.86 2.80 1.47
C -1.17 0.50 0.86
C 2.50 -1.25 -1.05
H 3.47 -0.76 -0.90
H -1.79 -2.38 0.12
H -3.00 2.69 -0.95
O -0.08 -2.28 -0.81
N 2.03 -0.92 -2.39
C 0.20 -1.39 -0.03

Rotational constants (GHz): 1.226, 0.515, 0.442

## C[C@H]1CCCO[C@H]1C(=O)Oc1cccc(Br)c1, C13H15BrO3

32
C13H15BrO3
C 0.04 1.45 2.76
C 0.05 0.44 -2.43
H 0.89 -2.11 -3.05
H -1.02 -3.59 -2.48
C -0.99 -3.19 -0.37
H -0.26 -3.05 0.42
C -1.36 -0.84 -0.75
C 0.41 -2.04 -2.07
O -1.90 -2.09 -0.38
H 0.43 -4.16 -1.65
H -2.22 -0.17 -0.86
H 0.54 3.16 -0.12
C -0.29 -3.34 -1.71
O 0.36 -0.84 0.98
C -0.49 -0.26 0.35
C 0.61 2.92 0.93
C 1.42 3.40 3.16
C -0.02 1.80 1.42
C -0.60 -0.89 -2.08
H 0.86 0.68 -1.74
H -1.60 -4.05 -0.15
C 0.76 2.26 3.61
H 0.48 0.39 -3.43
H -0.47 0.56 3.13
C 1.33 3.73 1.81
H 1.20 -1.82 -1.34
O -0.79 1.06 0.53
H -1.36 -1.12 -2.83
Br 0.86 1.81 5.45
H 1.97 4.02 3.85
H 1.83 4.61 1.44
H -0.67 1.26 -2.41

Rotational constants (GHz): 0.784, 0.157, 0.138

## C[C@H]1CCCO[C@@H]1C(=O)Oc1cccc(Br)c1, C13H15BrO3

32
C13H15BrO3
C 3.26 -1.05 -0.16
C -3.90 1.47 -1.78
H -5.19 1.30 1.33
O -0.82 1.00 0.10
C -0.39 -0.21 0.58
C -4.86 1.48 -0.77
O -1.11 -1.14 0.80
C -4.45 1.30 0.55
H -2.79 0.97 1.88
H 3.74 -1.69 -0.90
C -2.18 1.11 -0.17
H 4.63 -1.47 1.47
H 1.46 0.84 0.67
H 0.36 -0.49 -1.99
Br -4.44 1.70 -3.57
C -2.55 1.29 -1.49
O 1.40 -0.74 1.99
H 2.90 -1.10 3.27
H 1.73 0.61 -1.84
C -3.11 1.12 0.86
H -5.90 1.62 -1.02
H 3.67 -0.04 -0.30
H 1.95 -0.99 -2.55
C 1.76 -1.01 -0.41
H 3.27 -2.59 1.35
H 1.35 -2.02 -0.32
C 1.42 -0.43 -1.78
H 3.14 0.33 2.25
C 3.57 -1.54 1.25
H -1.81 1.28 -2.27
C 1.11 -0.20 0.72
C 2.79 -0.71 2.26

Rotational constants (GHz): 0.896, 0.140, 0.125

## COC(=O)[C@H]1c2c(N)c(C(N)=O)n(CP(C)C)c2N[C@H]1F, C12H18FN4O3P

39
C12H18FN4O3P
C -1.26 -2.97 1.04
O 0.58 2.29 -3.92
C 0.94 -4.35 2.14
H 2.47 0.38 -2.81
H 0.46 -4.11 3.09
N 0.56 -0.39 1.18
H 0.57 -1.62 2.83
C 1.61 0.28 -2.16
H -1.72 -3.87 0.63
H -1.35 2.46 3.06
C -0.37 0.57 1.64
C 0.97 0.03 -0.03
C 0.38 1.21 -0.39
H 0.33 2.84 -5.84
C 0.98 1.62 -1.70
H 1.79 2.34 -1.57
P 0.56 -3.09 0.86
H -2.12 1.49 4.23
F 0.66 -0.43 -2.89
C 1.03 -1.59 1.85
H 0.58 -5.32 1.80
N 1.92 -0.44 -0.94
H -1.61 -2.12 0.45
C -1.09 0.43 2.89
H -0.53 3.88 -4.66
H -2.18 2.53 1.16
H 2.12 -1.55 1.95
N -1.77 1.57 3.29
H -1.50 3.01 -0.27
H 2.01 -4.42 2.29
N -1.31 2.69 0.67
C 0.03 2.22 -2.71
O -1.15 -0.60 3.55
C -0.26 2.86 -4.93
H -1.56 -2.82 2.07
H 1.95 -1.45 -1.07
O -1.07 2.63 -2.44
C -0.49 1.57 0.65
H -1.16 2.26 -5.04

Rotational constants (GHz): 0.436, 0.199, 0.150